**Bonds broken and formed, calculated (isolated molecules, 298.15 K, bond dissociation enthalpies in kJ/mol, machine-learned potential, ±1.8 kJ/mol)**

N#CCC(F)Cl + O (water) -> N#CCO + FCCl: ΔH 76 kJ/mol
  broken: C-C in N#CCC(F)Cl 342, O-H in O (water) 496
  formed: C-O in N#CCO 348, C-H in FCCl 414